# Calculated conformers (isolated molecules, atoms numbered as in the SMILES, hydrogens last, ±0.1 kcal/mol)

## CC(=O)OCC(=O)Cc1ccco1

conformer,shape,relative energy (kcal/mol)
1,C1-C2-O4-C5 -173°; C2-O4-C5-C6 70°; O4-C5-C6-O7 9°; C5-C6-C8-C9 -46°; C6-C8-C9-C10 -93°,0.00
2,C1-C2-O4-C5 -172°; C2-O4-C5-C6 77°; O4-C5-C6-O7 -5°; C5-C6-C8-C9 28°; C6-C8-C9-C10 -110°,0.54
3,C1-C2-O4-C5 -173°; C2-O4-C5-C6 74°; O4-C5-C6-O7 3°; C5-C6-C8-C9 67°; C6-C8-C9-C10 93°,0.66
4,C1-C2-O4-C5 -178°; C2-O4-C5-C6 -68°; O4-C5-C6-O7 160°; C5-C6-C8-C9 -54°; C6-C8-C9-C10 129°,1.37

## CC(C)(C)CC(=O)CBr

conformer,shape,relative energy (kcal/mol)
1,C1-C2-C5-C6 55°; C2-C5-C6-O7 76°; C5-C6-C8-Br9 -71°,0.00
2,C1-C2-C5-C6 -57°; C2-C5-C6-O7 -15°; C5-C6-C8-Br9 -78°,0.05
3,C1-C2-C5-C6 -67°; C2-C5-C6-O7 20°; C5-C6-C8-Br9 78°,0.06
4,C1-C2-C5-C6 -68°; C2-C5-C6-O7 75°; C5-C6-C8-Br9 170°,1.01

## CC(C)(C)CC(=O)CC#N

conformer,shape,relative energy (kcal/mol)
1,C1-C2-C5-C6 63°; C2-C5-C6-O7 -5°; C5-C6-C8-C9 30°,0.00
2,C1-C2-C5-C6 54°; C2-C5-C6-O7 84°; C5-C6-C8-C9 -11°,0.25
3,C1-C2-C5-C6 54°; C2-C5-C6-O7 74°; C5-C6-C8-C9 -51°,0.41
4,C1-C2-C5-C6 61°; C2-C5-C6-O7 0°; C5-C6-C8-C9 180°,1.16

## CC(C)(C)CC(=O)CCC#N

conformer,shape,relative energy (kcal/mol)
1,C1-C2-C5-C6 -67°; C2-C5-C6-O7 75°; C5-C6-C8-C9 174°; C6-C8-C9-C10 180°,0.00
2,C1-C2-C5-C6 57°; C2-C5-C6-O7 79°; C5-C6-C8-C9 165°; C6-C8-C9-C10 -71°,0.06
3,C1-C2-C5-C6 61°; C2-C5-C6-O7 0°; C5-C6-C8-C9 -180°; C6-C8-C9-C10 -180°,0.21
4,C1-C2-C5-C6 64°; C2-C5-C6-O7 -9°; C5-C6-C8-C9 160°; C6-C8-C9-C10 -70°,0.73

## CC(C)(C)CC(=O)CCF

conformer,shape,relative energy (kcal/mol)
1,C1-C2-C5-C6 -64°; C2-C5-C6-O7 83°; C5-C6-C8-C9 155°; C6-C8-C9-F10 -71°,0.00
2,C1-C2-C5-C6 -66°; C2-C5-C6-O7 76°; C5-C6-C8-C9 176°; C6-C8-C9-F10 -180°,0.09
3,C1-C2-C5-C6 60°; C2-C5-C6-O7 3°; C5-C6-C8-C9 111°; C6-C8-C9-F10 -64°,0.18
4,C1-C2-C5-C6 61°; C2-C5-C6-O7 0°; C5-C6-C8-C9 179°; C6-C8-C9-F10 -180°,0.21

## CC(C)(C)CC(=O)CCc1ccccc1

conformer,shape,relative energy (kcal/mol)
1,C1-C2-C5-C6 177°; C2-C5-C6-O7 81°; C5-C6-C8-C9 158°; C6-C8-C9-C10 -72°; C8-C9-C10-C11 95°,0.00
2,C1-C2-C5-C6 -180°; C2-C5-C6-O7 0°; C5-C6-C8-C9 112°; C6-C8-C9-C10 -61°; C8-C9-C10-C11 100°,0.61
3,C1-C2-C5-C6 -180°; C2-C5-C6-O7 0°; C5-C6-C8-C9 115°; C6-C8-C9-C10 -63°; C8-C9-C10-C11 94°,0.62
4,C1-C2-C5-C6 174°; C2-C5-C6-O7 76°; C5-C6-C8-C9 174°; C6-C8-C9-C10 -180°; C8-C9-C10-C11 -88°,1.54